Bonds broken and formed (calculated, gas phase, 298.15 K, bond dissociation enthalpies in kcal/mol, ±0.5 kcal/mol)

N#CCC(=O)C=CC[N+](=O)[O-] + [H][H] (hydrogen) → C[N+](=O)[O-] (nitromethane) + C=CC(=O)CC#N; broken C-C in N#CCC(=O)C=CC[N+](=O)[O-] 99.3, H-H in [H][H] (hydrogen) 104.1; formed C-H in C[N+](=O)[O-] (nitromethane) 101.0, C-H in C=CC(=O)CC#N 110.8; ΔH 203.4 - 211.8 = -8.4 kcal/mol

CC(=O)Oc1cnc(C(C)=O)nc1 + Cl (hydrogen chloride) → CC(=O)Cl (acetyl chloride) + CC(=O)Oc1cncnc1; broken C-C in CC(=O)Oc1cnc(C(C)=O)nc1 91.9, Cl-H in Cl (hydrogen chloride) 103.0; formed C-Cl in CC(=O)Cl (acetyl chloride) 84.2, C-H in CC(=O)Oc1cncnc1 109.8; ΔH 194.9 - 194.0 = 0.9 kcal/mol

CCC(=O)Br + ClCl (chlorine) → O=C(Br)CCl + CCl (chloromethane); broken C-C in CCC(=O)Br 86.5, Cl-Cl in ClCl (chlorine) 57.8; formed C-Cl in O=C(Br)CCl 75.5, C-Cl in CCl (chloromethane) 83.6; ΔH 144.3 - 159.1 = -14.8 kcal/mol